## Enthalpies of isomers, calculated (gas phase, 298.15 K)

### C9H6N6S (±0.03 eV)

isomer: ΔH relative to the lowest isomer listed (eV)
c1cnc(Nc2scc3nccnc23)nn1: 0.000
c1cnc(Sc2cnnc3cc[nH]c23)nn1: 0.832
C(=C/c1[nH]cc2cnnnc12)/c1nncs1: 1.221

### C14H14O2 (±0.011 eV)

C#CC/C=C/[C@@H](OC=C)Oc1ccccc1: 0.000
C#CC/C=C\[C@@H](OC=C)Oc1ccccc1: 0.081